Computed forces (hartree/bohr, ±0.00018) and positions (bohr), distorted molecules. Atoms in the order of the SMILES, hydrogens last

NCCNC(=O)COO

Energy above the relaxed shape: 0.1724 hartree

atom Fx Fy Fz x y z
N1 -0.0101 0.3248 -0.1456 0.311 -3.766 -0.647
C2 0.0362 0.0276 -0.0775 -2.051 -2.477 -1.061
C3 0.0319 -0.0428 0.0148 -1.914 0.127 -2.514
N4 0.0844 -0.0127 -0.0338 -0.209 1.839 -1.238
C5 -0.2235 0.0202 0.0115 -0.427 2.479 1.145
O6 0.0832 -0.0107 -0.0072 -2.844 2.558 1.916
C7 0.1470 -0.0286 0.0348 1.360 3.535 2.683
O8 -0.0222 0.0384 0.0266 2.852 0.868 3.508
O9 -0.0030 -0.0092 -0.0217 4.166 -0.152 1.486
H10 -0.0300 -0.2795 0.2434 0.168 -4.882 0.360
H11 0.0559 -0.0447 -0.1103 0.881 -4.161 -2.204
H12 -0.0219 -0.0319 -0.0225 -3.381 -3.421 -2.156
H13 -0.0490 0.0220 0.1053 -2.866 -2.144 0.532
H14 -0.0095 0.0071 -0.0022 -3.780 0.872 -2.660
H15 -0.0058 0.0166 0.0055 -1.090 -0.416 -4.361
H16 -0.0241 0.0026 -0.0111 1.715 1.531 -1.571
H17 -0.0189 0.0100 -0.0150 1.138 4.057 4.663
H18 -0.0319 0.0012 0.0141 3.093 4.383 1.704
H19 0.0112 -0.0102 -0.0091 2.822 -1.287 0.909

Bond to hydrogen, length, relaxed length, force on H away from its neighbour:
N1–H10 1.510 1.914 0.3717
N1–H11 1.704 1.915 0.1298
C2–H12 1.964 2.066 0.0427
C2–H13 1.820 2.057 0.1181
C3–H14 2.015 2.055 0.0116
C3–H15 2.094 2.060 -0.0114
N4–H16 1.977 1.903 -0.0220
C7–H17 2.060 2.054 -0.0098
C7–H18 2.164 2.061 -0.0315
O9–H19 1.851 1.859 0.0010

C[Si](C)(C)C[C@H](C#N)OC(F)(F)F

Energy above the relaxed shape: 0.1305 hartree

atom Fx Fy Fz x y z
C1 -0.0064 0.0358 0.0360 0.568 0.572 5.601
Si2 0.1051 -0.1625 -0.0108 -0.453 -0.091 2.521
C3 -0.0522 0.0109 -0.0050 -3.320 -1.621 1.903
C4 -0.0215 0.0329 0.0009 1.963 -3.969 2.319
C5 -0.0031 0.0410 -0.0243 1.247 1.357 0.004
C6 -0.0019 0.0002 -0.0010 0.150 1.055 -2.619
C7 0.0005 -0.0008 0.0028 0.769 -1.434 -3.712
N8 -0.0006 0.0014 -0.0015 1.250 -3.427 -4.466
O9 0.0007 -0.0001 0.0013 1.171 3.015 -4.205
C10 0.0005 -0.0008 -0.0027 -0.347 3.799 -6.088
F11 -0.0004 0.0003 0.0006 -2.491 4.817 -5.213
F12 -0.0005 -0.0007 0.0008 0.873 5.530 -7.395
F13 0.0001 0.0008 0.0007 -1.019 1.926 -7.635
H14 0.0020 0.0157 0.0259 -0.533 2.307 5.749
H15 -0.0028 -0.0008 -0.0088 2.550 1.053 5.903
H16 -0.0039 -0.0020 -0.0083 -0.012 -0.676 7.133
H17 0.0088 0.0052 0.0009 -3.627 -2.582 0.103
H18 -0.0300 -0.0030 -0.0046 -4.426 0.120 1.900
H19 0.0068 0.0047 0.0020 -4.080 -2.838 3.383
H20 -0.0028 0.0019 0.0017 1.340 -5.271 3.793
H21 -0.0018 0.0017 -0.0012 1.750 -4.914 0.502
H22 0.0008 0.0039 0.0005 3.970 -3.604 2.613
H23 0.0081 0.0208 -0.0155 0.742 3.252 0.645
H24 -0.0047 -0.0069 0.0111 3.306 1.289 -0.127
H25 -0.0007 0.0003 -0.0016 -1.902 1.234 -2.565

Bond to hydrogen, length, relaxed length, force on H away from its neighbour:
C1–H14 2.060 2.060 0.0140
C1–H15 2.062 2.062 -0.0042
C1–H16 2.059 2.059 -0.0039
C3–H17 2.063 2.063 -0.0045
C3–H18 2.063 2.063 0.0136
C3–H19 2.061 2.061 -0.0038
C4–H20 2.063 2.063 0.0009
C4–H21 2.059 2.059 0.0005
C4–H22 2.061 2.061 0.0015
C5–H23 2.063 2.063 0.0123
C5–H24 2.064 2.064 -0.0052
C6–H25 2.061 2.061 0.0007